Bond lengths and angles, computed (isolated molecules, atoms numbered as in the SMILES, hydrogens last)

**O=C(/C=C\C(O)O)Oc1ccccc1**

| bond | length (Å) |
| --- | --- |
| O1=C2 | 1.208 |
| C2-C3 | 1.473 |
| C3=C4 | 1.337 |
| C4-C5 | 1.507 |
| C5-O6 | 1.394 |
| C5-O7 | 1.406 |
| C2-O8 | 1.353 |
| O8-C9 | 1.396 |
| C9:C10 | 1.386 |
| C10:C11 | 1.389 |
| C11:C12 | 1.392 |
| C12:C13 | 1.390 |
| C13:C14 | 1.391 |
| C14:C9 | 1.384 |
| C3-H15 | 1.080 |
| C4-H16 | 1.082 |
| C5-H17 | 1.095 |
| O6-H18 | 0.960 |
| O7-H19 | 0.966 |
| C10-H20 | 1.080 |
| C11-H21 | 1.080 |
| C12-H22 | 1.080 |
| C13-H23 | 1.080 |
| C14-H24 | 1.080 |

| angle | value (degrees) |
| --- | --- |
| O1-C2-C3 | 126.5 |
| O1-C2-O8 | 123.4 |
| C3-C2-O8 | 110.1 |
| C2-C3-C4 | 123.1 |
| C3-C4-C5 | 125.8 |
| C4-C5-O6 | 106.0 |
| C4-C5-O7 | 112.5 |
| O6-C5-O7 | 108.1 |
| C2-O8-C9 | 117.5 |
| O8-C9-C10 | 120.5 |
| O8-C9-C14 | 117.5 |
| C10-C9-C14 | 121.9 |
| C9-C10-C11 | 118.7 |
| C10-C11-C12 | 120.4 |

**OB(O)N1CCCN1**

| bond | length (Å) |
| --- | --- |
| O1-B2 | 1.370 |
| B2-O3 | 1.367 |
| B2-N4 | 1.420 |
| N4-C5 | 1.459 |
| C5-C6 | 1.545 |
| C6-C7 | 1.536 |
| C7-N8 | 1.468 |
| N8-N4 | 1.421 |
| O1-H9 | 0.957 |
| O3-H10 | 0.963 |
| C5-H11 | 1.092 |
| C5-H12 | 1.087 |
| C6-H13 | 1.088 |
| C6-H14 | 1.089 |
| C7-H15 | 1.088 |
| C7-H16 | 1.089 |
| N8-H17 | 1.017 |

| angle | value (degrees) |
| --- | --- |
| O1-B2-O3 | 120.6 |
| O1-B2-N4 | 118.3 |
| O3-B2-N4 | 121.1 |
| B2-N4-C5 | 126.7 |
| B2-N4-N8 | 117.6 |
| C5-N4-N8 | 110.0 |
| N4-C5-C6 | 104.3 |
| C5-C6-C7 | 103.4 |
| C6-C7-N8 | 105.5 |
| C7-N8-N4 | 103.2 |

**C#CNC(=S)NCC#N**

| bond | length (Å) |
| --- | --- |
| C1#C2 | 1.205 |
| C2-N3 | 1.345 |
| N3-C4 | 1.379 |
| C4=S5 | 1.653 |
| C4-N6 | 1.342 |
| N6-C7 | 1.446 |
| C7-C8 | 1.463 |
| C8#N9 | 1.155 |
| C1-H10 | 1.061 |
| N3-H11 | 1.006 |
| N6-H12 | 1.009 |
| C7-H13 | 1.090 |
| C7-H14 | 1.090 |

| angle | value (degrees) |
| --- | --- |
| C1-C2-N3 | 176.6 |
| C2-N3-C4 | 123.9 |
| N3-C4-S5 | 121.1 |
| N3-C4-N6 | 114.4 |
| S5-C4-N6 | 124.5 |
| C4-N6-C7 | 120.8 |
| N6-C7-C8 | 109.2 |
| C7-C8-N9 | 179.3 |

**C[C@@H](Cc1ccncc1)N=O**

| bond | length (Å) |
| --- | --- |
| C1-C2 | 1.522 |
| C2-C3 | 1.521 |
| C3-C4 | 1.501 |
| C4:C5 | 1.394 |
| C5:C6 | 1.388 |
| C6:N7 | 1.336 |
| N7:C8 | 1.334 |
| C8:C9 | 1.390 |
| C2-N10 | 1.497 |
| N10=O11 | 1.206 |
| C9:C4 | 1.391 |
| C1-H12 | 1.090 |
| C1-H13 | 1.088 |
| C1-H14 | 1.088 |
| C2-H15 | 1.094 |
| C3-H16 | 1.090 |
| C3-H17 | 1.090 |
| C5-H18 | 1.082 |
| C6-H19 | 1.082 |
| C8-H20 | 1.083 |
| C9-H21 | 1.082 |

| angle | value (degrees) |
| --- | --- |
| C1-C2-C3 | 114.2 |
| C1-C2-N10 | 105.7 |
| C3-C2-N10 | 113.6 |
| C2-C3-C4 | 111.1 |
| C3-C4-C5 | 121.1 |
| C3-C4-C9 | 121.9 |
| C5-C4-C9 | 116.9 |
| C4-C5-C6 | 119.4 |
| C5-C6-N7 | 123.9 |
| C6-N7-C8 | 116.5 |
| N7-C8-C9 | 123.9 |
| C8-C9-C4 | 119.4 |
| C2-N10-O11 | 114.5 |

**C=CNN[C@@]1(OC(=O)O)C[C@@]1(C(=O)O)C(=O)Nc1nc(C#N)no1**

| bond | length (Å) |
| --- | --- |
| C1=C2 | 1.333 |
| C2-N3 | 1.400 |
| N3-N4 | 1.414 |
| N4-C5 | 1.411 |
| C5-O6 | 1.420 |
| O6-C7 | 1.334 |
| C7=O8 | 1.208 |
| C7-O9 | 1.324 |
| C5-C10 | 1.476 |
| C10-C11 | 1.515 |
| C11-C12 | 1.493 |
| C12=O13 | 1.202 |
| C12-O14 | 1.343 |
| C11-C15 | 1.507 |
| C15=O16 | 1.201 |
| C15-N17 | 1.389 |
| N17-C18 | 1.359 |
| C18:N19 | 1.302 |
| N19:C20 | 1.367 |
| C20-C21 | 1.431 |
| C21#N22 | 1.156 |
| C20:N23 | 1.307 |
| N23:O24 | 1.403 |
| C11-C5 | 1.519 |
| O24:C18 | 1.331 |
| C1-H25 | 1.078 |
| C1-H26 | 1.082 |
| C2-H27 | 1.081 |
| N3-H28 | 1.014 |
| N4-H29 | 1.011 |
| O9-H30 | 0.964 |
| C10-H31 | 1.078 |
| C10-H32 | 1.079 |
| O14-H33 | 0.966 |
| N17-H34 | 1.012 |

| angle | value (degrees) |
| --- | --- |
| C1-C2-N3 | 124.6 |
| C2-N3-N4 | 113.6 |
| N3-N4-C5 | 114.3 |
| N4-C5-O6 | 115.7 |
| N4-C5-C10 | 118.6 |
| N4-C5-C11 | 116.2 |
| O6-C5-C10 | 116.3 |
| O6-C5-C11 | 118.2 |
| C10-C5-C11 | 60.8 |
| C5-O6-C7 | 113.6 |
| O6-C7-O8 | 125.6 |
| O6-C7-O9 | 108.8 |
| O8-C7-O9 | 125.5 |
| C5-C10-C11 | 61.0 |

**C=CNN[C@@]1(OC(=O)O)C[C@]1(C(=O)O)C(=O)Nc1nc(C#N)no1**

| bond | length (Å) |
| --- | --- |
| C1=C2 | 1.333 |
| C2-N3 | 1.399 |
| N3-N4 | 1.395 |
| N4-C5 | 1.401 |
| C5-O6 | 1.425 |
| O6-C7 | 1.332 |
| C7=O8 | 1.208 |
| C7-O9 | 1.325 |
| C5-C10 | 1.465 |
| C10-C11 | 1.518 |
| C11-C12 | 1.484 |
| C12=O13 | 1.206 |
| C12-O14 | 1.341 |
| C11-C15 | 1.511 |
| C15=O16 | 1.203 |
| C15-N17 | 1.387 |
| N17-C18 | 1.361 |
| C18:N19 | 1.302 |
| N19:C20 | 1.367 |
| C20-C21 | 1.431 |
| C21#N22 | 1.156 |
| C20:N23 | 1.307 |
| N23:O24 | 1.402 |
| C11-C5 | 1.553 |
| O24:C18 | 1.331 |
| C1-H25 | 1.078 |
| C1-H26 | 1.078 |
| C2-H27 | 1.082 |
| N3-H28 | 1.011 |
| N4-H29 | 1.010 |
| O9-H30 | 0.964 |
| C10-H31 | 1.078 |
| C10-H32 | 1.079 |
| O14-H33 | 0.966 |
| N17-H34 | 1.011 |

| angle | value (degrees) |
| --- | --- |
| C1-C2-N3 | 126.8 |
| C2-N3-N4 | 115.2 |
| N3-N4-C5 | 116.8 |
| N4-C5-O6 | 113.3 |
| N4-C5-C10 | 122.8 |
| N4-C5-C11 | 124.2 |
| O6-C5-C10 | 113.6 |
| O6-C5-C11 | 112.6 |
| C10-C5-C11 | 60.3 |
| C5-O6-C7 | 113.6 |
| O6-C7-O8 | 125.6 |
| O6-C7-O9 | 108.9 |
| O8-C7-O9 | 125.5 |
| C5-C10-C11 | 62.7 |